**Conformers, calculated (isolated molecules, atoms numbered as in the SMILES, hydrogens last, machine-learned potential, ±0.1 kcal/mol)**

**O=C(O)C1=CCC[C@H]1Cc1ccccc1**

conformer,shape,ΔE (kcal/mol)
1,O1-C2-O3-H16 -1°; O1-C2-C4-C5 -176°; C7-C8-C9-C10 53°; C8-C9-C10-C11 -95°,0.00
2,O1-C2-O3-H16 0°; O1-C2-C4-C5 -177°; C7-C8-C9-C10 -71°; C8-C9-C10-C11 105°,0.55
3,O1-C2-O3-H16 1°; O1-C2-C4-C5 -2°; C7-C8-C9-C10 53°; C8-C9-C10-C11 82°,0.89

**CC#C[C@@H]1C=C[C@H](C2CC2)C=C1**

conformer,shape,ΔE (kcal/mol)
1,C6-C7-C8-C9 83°,0.00
2,C6-C7-C8-C9 -151°,1.00

**CC#C[C@@H]1C=C[C@@H](C2CC2)C=C1**

conformer,shape,ΔE (kcal/mol)
1,C6-C7-C8-C9 -82°,0.00
2,C6-C7-C8-C9 156°,1.20

**COC(=O)c1ccccc1O[C@H](C)c1ccc([C@H](O)F)cc1**

conformer,shape,ΔE (kcal/mol)
1,C1-O2-C3-O4 1°; O2-C3-C5-C6 38°; C9-C10-O11-C12 24°; C10-O11-C12-C13 -178°; O11-C12-C14-C15 35°,0.00
2,C1-O2-C3-O4 1°; O2-C3-C5-C6 38°; C9-C10-O11-C12 22°; C10-O11-C12-C13 -176°; O11-C12-C14-C15 -148°,0.24
3,C1-O2-C3-O4 2°; O2-C3-C5-C6 -144°; C9-C10-O11-C12 12°; C10-O11-C12-C13 -172°; O11-C12-C14-C15 -152°,0.34
4,C1-O2-C3-O4 -1°; O2-C3-C5-C6 157°; C9-C10-O11-C12 3°; C10-O11-C12-C13 -169°; O11-C12-C14-C15 31°,0.92
5,C1-O2-C3-O4 -1°; O2-C3-C5-C6 149°; C9-C10-O11-C12 -48°; C10-O11-C12-C13 -60°; O11-C12-C14-C15 32°,2.59

**O=C(O)[C@H]1C(=O)N[C@H]1c1ccc(C(F)(F)F)cc1**

conformer,shape,ΔE (kcal/mol)
1,O1-C2-O3-H19 0°; O1-C2-C4-C5 -20°; N7-C8-C9-C10 -158°; C11-C12-C13-F14 -81°,0.00
2,O1-C2-O3-H19 1°; O1-C2-C4-C5 160°; N7-C8-C9-C10 -168°; C11-C12-C13-F14 155°,0.21
3,O1-C2-O3-H19 177°; O1-C2-C4-C5 -152°; N7-C8-C9-C10 32°; C11-C12-C13-F14 152°; hydrogen bond O3-H···O6 2.04 Å,0.39
4,O1-C2-O3-H19 177°; O1-C2-C4-C5 -152°; N7-C8-C9-C10 28°; C11-C12-C13-F14 -97°; hydrogen bond O3-H···O6 2.04 Å,0.39

**O=C(O)[C@H]1C(=O)N[C@@H]1c1ccc(C(F)(F)F)cc1**

conformer,shape,ΔE (kcal/mol)
1,O1-C2-O3-H19 3°; O1-C2-C4-C5 -84°; N7-C8-C9-C10 153°; C11-C12-C13-F14 -90°,0.00
2,O1-C2-O3-H19 3°; O1-C2-C4-C5 -84°; N7-C8-C9-C10 154°; C11-C12-C13-F14 -155°,0.02
3,O1-C2-O3-H19 2°; O1-C2-C4-C5 -84°; N7-C8-C9-C10 -28°; C11-C12-C13-F14 -115°,0.03
4,O1-C2-O3-H19 -2°; O1-C2-C4-C5 122°; N7-C8-C9-C10 152°; C11-C12-C13-F14 -38°,1.31